**Isomers of C5H11NSi, calculated (gas phase, 298.15 K, ±0.7 kJ/mol)**

{"isomer": "C=C(C)[C@@H]1C[N@@]1[SiH3]", "delta_h_relative_to_the_lowest_isomer_listed_kj_per_mol": 0.0}
{"isomer": "C=C(C)[C@@H]1C[N@]1[SiH3]", "delta_h_relative_to_the_lowest_isomer_listed_kj_per_mol": 9.5}